# Conformers of CP(C)/C=C(/C(N)=O)C1CC1, computed (isolated molecules, atoms numbered as in the SMILES, hydrogens last, ±0.4 kJ/mol)

{"conformer": "1", "shape": "C1-P2-C4-C5 -59°; C4-C5-C6-N7 -178°; C5-C6-N7-H19 -16°; C4-C5-C9-C10 -112°", "energy_above_the_lowest_kj_per_mol": 0.00}
{"conformer": "2", "shape": "C1-P2-C4-C5 175°; C4-C5-C6-N7 -41°; C5-C6-N7-H19 -18°; C4-C5-C9-C10 -126°", "energy_above_the_lowest_kj_per_mol": 2.73}
{"conformer": "3", "shape": "C1-P2-C4-C5 115°; C4-C5-C6-N7 -175°; C5-C6-N7-H19 -14°; C4-C5-C9-C10 -116°", "energy_above_the_lowest_kj_per_mol": 6.32}
{"conformer": "4", "shape": "C1-P2-C4-C5 -59°; C4-C5-C6-N7 33°; C5-C6-N7-H19 22°; C4-C5-C9-C10 -115°", "energy_above_the_lowest_kj_per_mol": 8.40}
{"conformer": "5", "shape": "C1-P2-C4-C5 -57°; C4-C5-C6-N7 -25°; C5-C6-N7-H19 -24°; C4-C5-C9-C10 -108°", "energy_above_the_lowest_kj_per_mol": 11.82}